Bonds broken and formed, computed (gas phase, 298.15 K, bond dissociation enthalpies in kJ/mol, ±2 kJ/mol)

O=Cc1cccc(C=CCCO)c1 + S (hydrogen sulfide) → O=Cc1cccc(S)c1 + C=CCCO; broken C-C in O=Cc1cccc(C=CCCO)c1 489.9, S-H in S (hydrogen sulfide) 380.5; formed C-S in O=Cc1cccc(S)c1 367.2, C-H in C=CCCO 465.8; ΔH 870.4 - 833.0 = 37.4 kJ/mol

O=Cc1cccc(C=CCCc2ccccc2)c1 + S (hydrogen sulfide) → SC=CCCc1ccccc1 + O=Cc1ccccc1 (benzaldehyde); broken C-C in O=Cc1cccc(C=CCCc2ccccc2)c1 491.2, S-H in S (hydrogen sulfide) 380.5; formed C-S in SC=CCCc1ccccc1 366.8, C-H in O=Cc1ccccc1 (benzaldehyde) 472.3; ΔH 871.7 - 839.1 = 32.6 kJ/mol

O=Cc1cccc(C=CCF)c1 + N (ammonia) → NC(=O)c1cccc(C=CCF)c1 + [H][H] (hydrogen); broken C-H in O=Cc1cccc(C=CCF)c1 381.0, N-H in N (ammonia) 448.6; formed C-N in NC(=O)c1cccc(C=CCF)c1 410.8, H-H in [H][H] (hydrogen) 435.4; ΔH 829.6 - 846.2 = -16.6 kJ/mol